Geometry and vibrations (computed, isolated molecules, Å, at the energy minimum)

Cc1cccc(C(=O)CO)c1, C9H10O2

21
C9H10O2
C -0.6607 2.6654 1.8721
C -0.1800 1.3351 1.3667
C 0.4871 0.4466 2.2129
C 0.9108 -0.7963 1.7588
C 0.6747 -1.1744 0.4433
C 0.0120 -0.2980 -0.4160
C -0.2589 -0.6531 -1.8313
O -0.8337 0.1061 -2.5888
C 0.1897 -2.0009 -2.3624
O -0.1658 -2.1477 -3.7050
C -0.4084 0.9478 0.0512
H -0.0274 3.0307 2.6782
H -1.6770 2.5850 2.2590
H -0.6673 3.4071 1.0762
H 0.6801 0.7354 3.2380
H 1.4288 -1.4677 2.4285
H 1.0111 -2.1406 0.0960
H -0.2673 -2.7884 -1.7555
H 1.2746 -2.0809 -2.2401
H -0.6071 -1.3208 -3.9440
H -0.9154 1.6097 -0.6380

Vibrational wavenumbers, cm⁻¹: 17, 42, 107, 145, 165, 212, 281, 344, 379, 402, 448, 481, 488, 537, 597, 676, 702, 787, 794, 866, 918, 938, 999, 1004, 1018, 1026, 1058, 1068, 1121, 1142, 1192, 1204, 1267, 1280, 1317, 1332, 1347, 1420, 1448, 1476, 1498, 1499, 1506, 1528, 1636, 1655, 1739, 3013, 3043, 3046, 3111, 3134, 3177, 3193, 3195, 3209, 3710
Zero-point energy: 448 kJ/mol
Entropy at 298.15 K (vibrations below 60 cm^-1 counted as 60): 423.2 J/(mol K)
Rotational constants (GHz): 2.580, 0.629, 0.509

N#CCC(=O)c1cccc(C#N)c1, C10H6N2O

19
C10H6N2O
N -3.4786 -1.5379 -0.4470
C -3.0442 -0.5109 -0.7513
C -2.4700 0.7788 -1.1249
C -1.3641 1.2334 -0.1681
O -1.4916 2.2794 0.4239
C -0.1472 0.3873 -0.0123
C 0.0750 -0.7598 -0.7737
C 1.2346 -1.5068 -0.5930
C 2.1737 -1.1172 0.3488
C 1.9512 0.0326 1.1140
C 2.9243 0.4352 2.0895
N 3.7156 0.7523 2.8729
C 0.7964 0.7855 0.9344
H -2.0736 0.7056 -2.1388
H -3.2419 1.5437 -1.1080
H -0.6509 -1.0892 -1.5029
H 1.3998 -2.3956 -1.1832
H 3.0754 -1.6921 0.5009
H 0.6160 1.6757 1.5189

Vibrational wavenumbers, cm⁻¹: 28, 62, 113, 119, 134, 176, 222, 327, 357, 382, 405, 432, 468, 498, 554, 562, 594, 689, 698, 726, 812, 862, 933, 947, 961, 966, 1006, 1015, 1076, 1122, 1175, 1197, 1222, 1299, 1307, 1314, 1346, 1462, 1466, 1517, 1630, 1649, 1757, 2285, 2300, 3066, 3140, 3200, 3209, 3216, 3220
Zero-point energy: 354 kJ/mol
Entropy at 298.15 K (vibrations below 60 cm^-1 counted as 60): 441.4 J/(mol K)
Rotational constants (GHz): 1.639, 0.475, 0.398

N#CCC(=O)c1cccc(CO)c1, C10H9NO2

22
C10H9NO2
N -1.0716 -2.1091 2.6213
C -1.6864 -1.8592 1.6748
C -2.4449 -1.5192 0.4742
C -2.3380 -0.0334 0.1073
O -3.3513 0.6239 0.0339
C -0.9943 0.5416 -0.1588
C -0.8902 1.9218 -0.3385
C 0.3529 2.4920 -0.5666
C 1.4902 1.6908 -0.6110
C 1.3962 0.3111 -0.4451
C 2.6323 -0.5538 -0.5094
O 2.4662 -1.8197 0.0944
C 0.1473 -0.2576 -0.2232
H -3.4980 -1.7374 0.6300
H -2.0787 -2.1294 -0.3526
H -1.7853 2.5239 -0.2851
H 0.4426 3.5610 -0.6957
H 2.4608 2.1446 -0.7683
H 2.8842 -0.7596 -1.5495
H 3.4744 -0.0110 -0.0714
H 2.2961 -1.6925 1.0309
H 0.0954 -1.3288 -0.0918

Vibrational wavenumbers, cm⁻¹: 37, 50, 61, 104, 139, 164, 201, 260, 341, 354, 360, 412, 422, 438, 468, 511, 582, 600, 681, 705, 741, 811, 894, 918, 933, 959, 966, 1002, 1009, 1016, 1067, 1079, 1120, 1185, 1190, 1217, 1227, 1295, 1301, 1328, 1350, 1384, 1417, 1463, 1470, 1507, 1522, 1634, 1656, 1752, 2299, 3024, 3067, 3087, 3140, 3172, 3199, 3207, 3215, 3825
Zero-point energy: 446 kJ/mol
Entropy at 298.15 K (vibrations below 60 cm^-1 counted as 60): 458.2 J/(mol K)
Rotational constants (GHz): 1.004, 0.683, 0.441